Isomers (calculated, gas phase, 298.15 K)

C8H10F2O2 (±0.2 kcal/mol):

isomer: enthalpy above the lowest of these (kcal/mol)
- COC(=O)/C(=C/C(F)F)C1CC1: 0.0
- COC(=O)/C(=C\C(F)F)C1CC1: 0.1

C13H24N2O (±0.3 kcal/mol):

- C[C@H]1CC[C@@H](/N=C\C2(CO)CCNCC2)C1: 9.2
- C[C@H]1CC[C@H](/N=C/C2(CO)CCNCC2)C1: 0.0
- C[C@H]1CC[C@H](/N=C\C2(CO)CCNCC2)C1: 10.9

C7H9NO2 (±0.2 kcal/mol):

- C#CC[C@H]1C[N@@]1OC(C)=O: 2.2
- C#CC[C@H]1C[N@]1OC(C)=O: 0.0

C12H13ClO (±0.2 kcal/mol):

- C=CC/C=C\OCc1ccc(Cl)cc1: 0.0
- C=CC/C=C/OCc1ccc(Cl)cc1: 0.1

C9H18Si (±0.2 kcal/mol):

- C[Si](C)(C)[C@@H]1[C@H]2CCC[C@H]21: 0.0
- C[Si](C)(C)[C@H]1[C@H]2CCC[C@H]21: 7.0

C8H14O2S (±0.2 kcal/mol):

- C1CC[C@H]2OCSC[C@H]2OC1: 2.5
- C1CC[C@H]2OCSC[C@@H]2OC1: 0.0

C14H15FO2 (±0.3 kcal/mol):

- O=C(/C=C/c1ccc(F)cc1)OCC1CCC1: 0.0
- O=C(/C=C\c1ccc(F)cc1)OCC1CCC1: 4.8

C6H11BrN2 (±0.4 kcal/mol):

- N#CC[C@H](Br)CCCN: 0.7
- CN(C)C[C@H](Br)CC#N: 11.3
- C=CN1CCN(Br)CC1: 36.8
- CC(C)C[C@](N)(Br)C#N: 0.0
- CN(C)CC[C@H](Br)C#N: 15.1